# Computed reaction thermochemistry (gas phase, 298.15 K, ±0.7 kcal/mol)

| reaction | type | ΔH (kcal/mol) | Gibbs energy of reaction (kcal/mol) | log10 K |
| --- | --- | --- | --- | --- |
| N#Cc1nc(CN)co1 + methane (C) → methylamine (CN) + Cc1coc(C#N)n1 | exchange of groups with methane | 3.6 | 1.7 | -1.3 |
| N#Cc1nc(CN)co1 + nitric acid (O[N+](=O)[O-]) → N#Cc1nc(CN)c([N+](=O)[O-])o1 + water (O) | nitration of the aromatic ring with nitric acid | -19.7 | -18.4 | 13.5 |